## Calculated proton affinities of CC(C)(C)c1ccc2c(C(N)=O)c[nH]c2c1 (gas phase, 298.15 K, ±0.6 kcal/mol)

ion formed	atom	proton affinity (kcal/mol)
CC(C)(C)c1ccc2c(C(N)=[OH+])c[nH]c2c1	O	223.1